**Tautomers, calculated (isolated molecules, 298.15 K, ±0.4 kcal/mol)**

{"tautomer_a": "OC1=CCCCN1S", "tautomer_b": "O=C1CCCCN1S", "delta_h_a_to_b_kcal_per_mol": -18.5, "delta_g_a_to_b_kcal_per_mol": -19.0}